Reaction enthalpies from bond strengths, computed (gas phase, 298.15 K, bond dissociation enthalpies in kcal/mol, from a machine-learned potential, ±0.7 kcal/mol)

CS(=O)(=O)C1CCCC(c2ccccc2)C1 + CCl (chloromethane) → CS(C)(=O)=O (dimethyl sulfone) + ClC1CCCC(c2ccccc2)C1: ΔH -2.4 kcal/mol
  broken: S-C in CS(=O)(=O)C1CCCC(c2ccccc2)C1 72.4, C-Cl in CCl (chloromethane) 83.6
  formed: S-C in CS(C)(=O)=O (dimethyl sulfone) 72.3, C-Cl in ClC1CCCC(c2ccccc2)C1 86.1